## Bond lengths and angles (computed, gas phase, atoms numbered as in the SMILES, hydrogens last)

### C=Cc1ncccc1S(C)(=O)=O

bond: length (Å)
C1=C2: 1.336
C2-C3: 1.473
C3:N4: 1.342
N4:C5: 1.329
C5:C6: 1.391
C6:C7: 1.384
C7:C8: 1.391
C8-S9: 1.775
S9-C10: 1.766
S9=O11: 1.433
S9=O12: 1.433
C8:C3: 1.406
C1-H13: 1.080
C1-H14: 1.080
C2-H15: 1.080
C5-H16: 1.082
C6-H17: 1.079
C7-H18: 1.080
C10-H19: 1.086
C10-H20: 1.088
C10-H21: 1.087

angle: value (degrees)
C1-C2-C3: 122.3
C2-C3-N4: 116.5
C2-C3-C8: 123.0
N4-C3-C8: 120.5
C3-N4-C5: 119.0
N4-C5-C6: 124.0
C5-C6-C7: 117.9
C6-C7-C8: 118.7
C7-C8-S9: 116.5
C7-C8-C3: 119.9
S9-C8-C3: 123.6
C8-S9-C10: 103.2
C8-S9-O11: 107.1
C8-S9-O12: 109.6

### C=Cc1ncccc1[Si](C)(C)C

bond: length (Å)
C1=C2: 1.336
C2-C3: 1.473
C3:N4: 1.343
N4:C5: 1.329
C5:C6: 1.389
C6:C7: 1.386
C7:C8: 1.400
C8-Si9: 1.886
Si9-C10: 1.869
Si9-C11: 1.869
Si9-C12: 1.870
C8:C3: 1.412
C1-H13: 1.080
C1-H14: 1.080
C2-H15: 1.081
C5-H16: 1.083
C6-H17: 1.080
C7-H18: 1.082
C10-H19: 1.091
C10-H20: 1.091
C10-H21: 1.092
C11-H22: 1.092
C11-H23: 1.091
C11-H24: 1.089
C12-H25: 1.092
C12-H26: 1.091
C12-H27: 1.089

angle: value (degrees)
C1-C2-C3: 124.2
C2-C3-N4: 115.7
C2-C3-C8: 121.0
N4-C3-C8: 123.4
C3-N4-C5: 118.4
N4-C5-C6: 123.4
C5-C6-C7: 117.9
C6-C7-C8: 120.7
C7-C8-Si9: 118.8
C7-C8-C3: 116.2
Si9-C8-C3: 125.0
C8-Si9-C10: 108.0
C8-Si9-C11: 110.9
C8-Si9-C12: 110.9

### CC#Cc1cccnc1C(N)=O

bond: length (Å)
C1-C2: 1.457
C2#C3: 1.207
C3-C4: 1.426
C4:C5: 1.401
C5:C6: 1.382
C6:C7: 1.390
C7:N8: 1.329
N8:C9: 1.338
C9-C10: 1.510
C10-N11: 1.351
C10=O12: 1.216
C9:C4: 1.405
C1-H13: 1.089
C1-H14: 1.089
C1-H15: 1.088
C5-H16: 1.080
C6-H17: 1.080
C7-H18: 1.082
N11-H19: 1.003
N11-H20: 1.002

angle: value (degrees)
C1-C2-C3: 175.8
C2-C3-C4: 174.8
C3-C4-C5: 118.5
C3-C4-C9: 124.5
C5-C4-C9: 117.0
C4-C5-C6: 120.0
C5-C6-C7: 118.4
C6-C7-N8: 122.8
C7-N8-C9: 119.0
N8-C9-C10: 115.4
N8-C9-C4: 122.8
C10-C9-C4: 121.8
C9-C10-N11: 113.5
C9-C10-O12: 122.7

### CC#Cc1cccnc1CCl

bond: length (Å)
C1-C2: 1.458
C2#C3: 1.208
C3-C4: 1.427
C4:C5: 1.395
C5:C6: 1.385
C6:C7: 1.389
C7:N8: 1.335
N8:C9: 1.333
C9-C10: 1.495
C10-Cl11: 1.794
C9:C4: 1.406
C1-H12: 1.089
C1-H13: 1.088
C1-H14: 1.088
C5-H15: 1.080
C6-H16: 1.080
C7-H17: 1.082
C10-H18: 1.085
C10-H19: 1.083

angle: value (degrees)
C1-C2-C3: 179.2
C2-C3-C4: 178.8
C3-C4-C5: 121.2
C3-C4-C9: 120.9
C5-C4-C9: 117.9
C4-C5-C6: 119.1
C5-C6-C7: 118.6
C6-C7-N8: 123.4
C7-N8-C9: 118.1
N8-C9-C10: 116.1
N8-C9-C4: 123.0
C10-C9-C4: 120.9
C9-C10-Cl11: 110.6

### CC#Cc1cccnc1Cl

bond: length (Å)
C1-C2: 1.457
C2#C3: 1.208
C3-C4: 1.424
C4:C5: 1.396
C5:C6: 1.386
C6:C7: 1.387
C7:N8: 1.337
N8:C9: 1.317
C9-Cl10: 1.727
C9:C4: 1.406
C1-H11: 1.088
C1-H12: 1.088
C1-H13: 1.088
C5-H14: 1.080
C6-H15: 1.080
C7-H16: 1.081

angle: value (degrees)
C1-C2-C3: 179.1
C2-C3-C4: 179.5
C3-C4-C5: 121.3
C3-C4-C9: 122.3
C5-C4-C9: 116.3
C4-C5-C6: 119.7
C5-C6-C7: 118.4
C6-C7-N8: 123.2
C7-N8-C9: 117.6
N8-C9-Cl10: 116.3
N8-C9-C4: 124.8
Cl10-C9-C4: 118.9